Conformers (calculated, gas phase, atoms numbered as in the SMILES, hydrogens last, ±0.1 kcal/mol)

**CC(=O)N[C@@H]1C(=O)N[C@H]1S**

conformer,shape,relative energy (kcal/mol)
1,C1-C2-N4-C5 177°; C2-N4-C5-C6 162°; N8-C9-S10-H18 175°,0.00
2,C1-C2-N4-C5 -172°; C2-N4-C5-C6 44°; N8-C9-S10-H18 52°,0.10
3,C1-C2-N4-C5 -172°; C2-N4-C5-C6 45°; N8-C9-S10-H18 -94°,1.00
4,C1-C2-N4-C5 -172°; C2-N4-C5-C6 44°; N8-C9-S10-H18 -160°,1.14

**CC(=O)N[C@@H]1C(=O)N[C@@H]1c1ccncc1**

conformer,shape,relative energy (kcal/mol)
1,C1-C2-N4-C5 -177°; C2-N4-C5-C6 180°; N8-C9-C10-C11 -13°,0.00
2,C1-C2-N4-C5 -177°; C2-N4-C5-C6 -178°; N8-C9-C10-C11 174°,0.00
3,C1-C2-N4-C5 177°; C2-N4-C5-C6 -177°; N8-C9-C10-C11 -10°,0.15
4,C1-C2-N4-C5 179°; C2-N4-C5-C6 -179°; N8-C9-C10-C11 170°,0.22
5,C1-C2-N4-C5 -178°; C2-N4-C5-C6 30°; N8-C9-C10-C11 169°,3.32

**CC(=O)N[C@@H]1C(=O)N[C@H]1c1ccncc1**

conformer,shape,relative energy (kcal/mol)
1,C1-C2-N4-C5 176°; C2-N4-C5-C6 164°; N8-C9-C10-C11 -169°,0.00
2,C1-C2-N4-C5 -172°; C2-N4-C5-C6 44°; N8-C9-C10-C11 21°,0.67
3,C1-C2-N4-C5 1°; C2-N4-C5-C6 -167°; N8-C9-C10-C11 -152°,4.00

**CC(=O)N[C@@H]1CNC1=O**

conformer,shape,relative energy (kcal/mol)
1,C1-C2-N4-C5 -176°; C2-N4-C5-C6 -71°,0.00
2,C1-C2-N4-C5 171°; C2-N4-C5-C6 58°,0.66
3,C1-C2-N4-C5 5°; C2-N4-C5-C6 -84°,3.91
4,C1-C2-N4-C5 4°; C2-N4-C5-C6 65°,4.39

**CC(=O)N[C@@H]1NC(=O)[C@@H]1C(F)F**

conformer,shape,relative energy (kcal/mol)
1,C1-C2-N4-C5 -180°; C2-N4-C5-N6 -103°; C7-C9-C10-F11 -54°,0.00
2,C1-C2-N4-C5 175°; C2-N4-C5-N6 -92°; C7-C9-C10-F11 -54°,0.08
3,C1-C2-N4-C5 180°; C2-N4-C5-N6 -108°; C7-C9-C10-F11 -54°,0.09
4,C1-C2-N4-C5 -171°; C2-N4-C5-N6 -66°; C7-C9-C10-F11 -162°,1.31
5,C1-C2-N4-C5 -174°; C2-N4-C5-N6 -172°; C7-C9-C10-F11 79°,1.88

**CC(=O)N[C@@H]1NC(=O)[C@H]1C(F)F**

conformer,shape,relative energy (kcal/mol)
1,C1-C2-N4-C5 177°; C2-N4-C5-N6 -67°; C7-C9-C10-F11 55°,0.00
2,C1-C2-N4-C5 -178°; C2-N4-C5-N6 171°; C7-C9-C10-F11 -74°,1.20
3,C1-C2-N4-C5 178°; C2-N4-C5-N6 -71°; C7-C9-C10-F11 -78°,1.20
4,C1-C2-N4-C5 -177°; C2-N4-C5-N6 170°; C7-C9-C10-F11 -74°,1.20
5,C1-C2-N4-C5 11°; C2-N4-C5-N6 -155°; C7-C9-C10-F11 169°,2.44